Calculated conformers of CC(=O)CC/N=C\c1ccc(C(F)(F)F)cc1 (isolated molecules, atoms numbered as in the SMILES, hydrogens last, from a machine-learned potential, ±0.4 kJ/mol)

conformer  shape                                                                                            energy above the lowest (kJ/mol)
1          C1-C2-C4-C5 159°; C2-C4-C5-N6 -72°; C4-C5-N6-C7 139°; N6-C7-C8-C9 128°; C10-C11-C12-F13 -145°    0.00
2          C1-C2-C4-C5 165°; C2-C4-C5-N6 -69°; C4-C5-N6-C7 128°; N6-C7-C8-C9 55°; C10-C11-C12-F13 78°       2.39
3          C1-C2-C4-C5 -173°; C2-C4-C5-N6 -173°; C4-C5-N6-C7 -147°; N6-C7-C8-C9 144°; C10-C11-C12-F13 134°  4.64
4          C1-C2-C4-C5 173°; C2-C4-C5-N6 176°; C4-C5-N6-C7 148°; N6-C7-C8-C9 38°; C10-C11-C12-F13 -175°     4.67
5          C1-C2-C4-C5 -176°; C2-C4-C5-N6 175°; C4-C5-N6-C7 116°; N6-C7-C8-C9 133°; C10-C11-C12-F13 104°    8.25